# Computed tautomeric equilibria (isolated molecules, 298.15 K, ±2 kJ/mol)

| tautomer A | tautomer B | ΔH (A to B) (kJ/mol) | ΔG (A to B) (kJ/mol) |
| --- | --- | --- | --- |
| C=C(O)Oc1cccc(S(=O)(=O)NCN(C)C)c1 | CC(=O)Oc1cccc(S(=O)(=O)NCN(C)C)c1 | -108.9 | -111.2 |
| N=C(O)c1csc(N)n1 | NC(=O)c1csc(N)n1 | -51.8 | -53.7 |
| N=C(O)c1csc(=N)[nH]1 | NC(=O)c1csc(N)n1 | -109.4 | -110.7 |
| N=c1[nH]c(C(N)=O)cs1 | NC(=O)c1csc(N)n1 | -46.7 | -46.0 |
| CC(C)c1cccc(S(=O)(=O)NC=CO)c1 | CC(C)c1cccc(S(=O)(=O)NCC=O)c1 | -17.3 | -19.4 |
| O=NC(c1cnn(CO)c1)C(F)(F)F | OCn1cc(C(=NO)C(F)(F)F)cn1 | -74.2 | -70.3 |
| CC(=O)NCOC(=O)C1(Cl)Sc2c[nH]nc21 | CC(=O)NCOC(=O)C1(Cl)Sc2cn[nH]c21 | 5.9 | 4.7 |
| C=C(O)NCOC(=O)C1(Cl)Sc2cn[nH]c21 | CC(=O)NCOC(=O)C1(Cl)Sc2cn[nH]c21 | -103.9 | -109.4 |
| C=C(O)NCOC(=O)C1(Cl)Sc2c[nH]nc21 | CC(=O)NCOC(=O)C1(Cl)Sc2cn[nH]c21 | -103.5 | -111.1 |
| CC(O)=NCOC(=O)C1(Cl)Sc2c[nH]nc21 | CC(=O)NCOC(=O)C1(Cl)Sc2cn[nH]c21 | -52.2 | -54.5 |
| CC(C)C1=CCC(=O)C=C1 | CC(C)c1ccc(O)cc1 | -71.4 | -68.9 |
| C=C(O)PCc1ccc(OC)cc1 | COc1ccc(CPC(C)=O)cc1 | -52.6 | -54.5 |
| O=CC=C(O)C(F)(F)F | O=CCC(=O)C(F)(F)F | 22.5 | 15.9 |
| O=C(C=CO)C(F)(F)F | O=CCC(=O)C(F)(F)F | 24.4 | 18.7 |